## Geometry and vibrations (calculated, gas phase, Å, at the energy minimum)

### O=C(OCc1ccc(F)cc1)OCc1ccco1, C13H11FO4

29
O=C(OCc1ccc(F)cc1)OCc1ccco1
H -2.4641 5.2889 -2.5171
C 0.0366 0.5371 -0.3494
C -1.3404 3.2480 -0.3578
O -0.8643 0.2264 0.3887
H 0.5342 -2.0475 -2.1063
C 0.2777 -1.6576 -1.1254
C 1.1541 -3.2134 2.2251
H -4.3965 3.6775 -1.4567
C 2.2691 -2.9398 -0.3107
C 2.9755 -3.6164 0.6757
C 2.3982 -3.7383 1.9268
H 0.7460 -3.3341 3.2172
H 2.7003 -2.8354 -1.2975
H 3.9472 -4.0478 0.4882
H 0.6148 3.5726 0.3864
H -3.0320 2.0783 0.3224
C 0.4625 -2.5384 1.2258
C -2.6415 2.8651 -0.2977
C -2.4157 4.5085 -1.7809
H -0.7979 -1.7055 -0.9783
H -0.5052 -2.1060 1.4361
F 3.0703 -4.3944 2.8862
C -3.3459 3.6909 -1.2293
C 1.0122 -2.3966 -0.0480
O 0.6795 -0.2710 -1.1884
O -1.1869 4.2566 -1.2648
H -0.3412 2.3687 1.2909
O 0.5638 1.7547 -0.4692
C -0.1103 2.7689 0.3083

Harmonic vibrations (cm^-1): 18, 24, 34, 49, 50, 106, 118, 173, 193, 248, 265, 326, 356, 376, 417, 424, 433, 489, 533, 607, 612, 645, 655, 692, 727, 752, 763, 780, 811, 832, 843, 851, 872, 889, 898, 904, 942, 961, 980, 985, 997, 1019, 1036, 1037, 1111, 1116, 1130, 1178, 1188, 1245, 1256, 1258, 1267, 1290, 1310, 1322, 1329, 1351, 1399, 1421, 1437, 1453, 1483, 1499, 1540, 1555, 1642, 1645, 1659, 1786, 3092, 3106, 3153, 3169, 3184, 3202, 3218, 3218, 3262, 3274, 3292
Zero-point energy: 5.998 eV
Entropy at 298.15 K (vibrations below 60 cm^-1 counted as 60): 526.4 J/(mol K)
Rotational constants (GHz): 1.420, 0.150, 0.147

### O=C(OCc1ccccc1)OCc1ccccc1, C15H14O3

32
O=C(OCc1ccccc1)OCc1ccccc1
C 1.7277 0.9497 1.5885
H 0.1955 1.1984 -2.8243
H -0.6554 -2.3016 -3.2511
O 1.8059 -0.4047 -1.3070
C 1.0073 1.8390 2.3790
H 2.2190 1.2904 0.6877
C 1.3065 -1.4276 -0.9129
H -3.6922 2.3630 -1.4485
C -2.4264 -0.7420 -1.9246
H -4.3232 -0.0200 -1.2328
H -0.0624 -0.3080 4.7723
C -3.3382 0.2494 -1.5864
H 3.2955 -0.8802 0.4656
C -0.8001 0.9381 -2.4931
H -1.4358 2.9727 -2.2543
C 2.5412 -1.3741 1.0727
H 0.6560 -1.1000 -3.3103
C 1.1589 -0.8410 3.0926
C 0.3591 1.3879 3.5233
O 1.6232 -2.0771 0.2059
C -0.1708 -1.4872 -2.7199
C -2.9829 1.5896 -1.7080
H -2.6991 -1.7853 -1.8318
H -0.2026 2.0789 4.1357
C -1.7148 1.9324 -2.1625
O 0.3506 -2.1193 -1.5306
C 0.4362 0.0454 3.8809
C -1.1517 -0.4046 -2.3798
H 0.9495 2.8814 2.0994
C 1.8067 -0.3964 1.9404
H 2.9976 -2.1616 1.6658
H 1.2192 -1.8861 3.3681

Harmonic vibrations (cm^-1): 12, 14, 27, 45, 64, 99, 144, 182, 191, 264, 277, 347, 363, 409, 410, 411, 460, 493, 545, 606, 628, 628, 636, 694, 708, 710, 765, 773, 804, 836, 840, 859, 861, 906, 935, 943, 981, 989, 990, 1002, 1008, 1008, 1020, 1020, 1020, 1050, 1050, 1109, 1109, 1133, 1174, 1174, 1199, 1200, 1244, 1246, 1282, 1295, 1307, 1340, 1341, 1367, 1368, 1400, 1423, 1491, 1491, 1498, 1501, 1535, 1535, 1635, 1636, 1656, 1656, 1790, 3088, 3090, 3148, 3151, 3174, 3175, 3182, 3183, 3192, 3193, 3200, 3202, 3208, 3209
Zero-point energy: 7.040 eV
Entropy at 298.15 K (vibrations below 60 cm^-1 counted as 60): 522.4 J/(mol K)
Rotational constants (GHz): 0.584, 0.300, 0.235